**Bond dissociation enthalpy by substituent (computed, isolated molecules, 298.15 K, ±0.4 kcal/mol)**

substituent    molecule          product                   bond dissociation enthalpy (kcal/mol)
formyl         CCCC(O)C=O        [CH2]CC + O=C[CH]O        70.8
carbamoyl      CCCC(O)C(N)=O     [CH2]CC + NC(=O)[CH]O     76.2
methylthio     CCCC(O)SC         [CH2]CC + CS[CH]O         84.3
methoxymethyl  CCCC(O)COC        [CH2]CC + COC[CH]O        86.8
benzyl         CCCC(O)Cc1ccccc1  [CH2]CC + O[CH]Cc1ccccc1  86.8
fluoromethyl   CCCC(O)CF         [CH2]CC + O[CH]CF         86.9
methoxy        CCCC(O)OC         [CH2]CC + CO[CH]O         89.1
hydroxy        CCCC(O)O          [CH2]CC + O[CH]O          91.1

substituent   molecule         product                  bond dissociation enthalpy (kcal/mol)
formyl        O=CCC(O)CO       [CH2]C=O + O[CH]CO       81.2
acetyl        CC(=O)CC(O)CO    [CH2]C(C)=O + O[CH]CO    83.6
carboxy       O=C(O)CC(O)CO    [CH2]C(=O)O + O[CH]CO    84.8
tert-butyl    CC(C)(C)CC(O)CO  [CH2]C(C)(C)C + O[CH]CO  84.9
hydroxy       OCC(O)CO         [CH2]O + O[CH]CO         85.0
methyl        CCC(O)CO         [CH2]C + O[CH]CO         85.6
fluoromethyl  OCC(O)CCF        O[CH]CO + [CH2]CF        87.6
acetoxy       CC(=O)OCC(O)CO   [CH2]OC(C)=O + O[CH]CO   88.5